Computed conformers of O=C[C@H]1CC[C@H](Cc2nonc2Br)CCN1 (gas phase, atoms numbered as in the SMILES, hydrogens last, from a machine-learned potential, ±0.4 kJ/mol):

conformer	shape	relative energy (kJ/mol)
1	O1-C2-C3-C4 -138°; C5-C6-C7-C8 68°; C6-C7-C8-N9 -102°	0.00
2	O1-C2-C3-C4 -130°; C5-C6-C7-C8 69°; C6-C7-C8-N9 -102°	1.79
3	O1-C2-C3-C4 -138°; C5-C6-C7-C8 178°; C6-C7-C8-N9 105°	2.38
4	O1-C2-C3-C4 -131°; C5-C6-C7-C8 171°; C6-C7-C8-N9 105°	3.26
5	O1-C2-C3-C4 -129°; C5-C6-C7-C8 -63°; C6-C7-C8-N9 84°	6.00